A relaxed molecule, computed positions (Å). Atoms in the order of the SMILES, hydrogens last

C1: at (-2.783, -1.613, -0.501)
C2: at (-1.511, -0.999, -1.015)
O3: at (-1.233, -1.006, -2.199)
C4: at (-0.597, -0.365, 0.008)
C5: at (0.761, -0.019, -0.579)
O6: at (0.654, 0.969, -1.587)
C7: at (1.747, 0.517, 0.450)
O8: at (1.868, -0.473, 1.452)
C9: at (1.306, 1.847, 1.026)
Cl10: at (2.544, 2.436, 2.177)
H11: at (-3.403, -1.938, -1.330)
H12: at (-2.541, -2.465, 0.136)
H13: at (-3.322, -0.894, 0.117)
H14: at (-1.101, 0.534, 0.374)
H15: at (-0.486, -1.036, 0.862)
H16: at (1.199, -0.934, -0.988)
H17: at (0.133, 0.564, -2.289)
H18: at (2.701, 0.669, -0.063)
H19: at (2.480, -0.138, 2.114)
H20: at (1.202, 2.592, 0.245)
H21: at (0.384, 1.753, 1.592)

Bonds of each atom but hydrogen, with their lengths:
C1: C2 1.503, H11 1.085, H12 1.091, H13 1.091
C2: C1 1.503, O3 1.216, C4 1.511
O3: C2 1.216
C4: C2 1.511, C5 1.519, H14 1.094, H15 1.092
C5: C4 1.519, O6 1.416, C7 1.523, H16 1.094
O6: C5 1.416, H17 0.963
C7: C5 1.523, O8 1.414, C9 1.515, H18 1.094
O8: C7 1.414, H19 0.962
C9: C7 1.515, Cl10 1.790, H20 1.084, H21 1.086
Cl10: C9 1.790

Double bond: C2=O3

SMILES: CC(=O)C[C@@H](O)[C@H](O)CCl